## Calculated conformers (isolated molecules, atoms numbered as in the SMILES, hydrogens last, ±0.1 kcal/mol)

### S=C(Cc1cccs1)Oc1ccccc1

conformer: shape | ΔE (kcal/mol)
1: S1-C2-C3-C4 100°; C2-C3-C4-C5 -109°; S1-C2-O9-C10 -5°; C2-O9-C10-C11 94° | 0.00
2: S1-C2-C3-C4 103°; C2-C3-C4-C5 -92°; S1-C2-O9-C10 -6°; C2-O9-C10-C11 -89° | 0.08
3: S1-C2-C3-C4 106°; C2-C3-C4-C5 102°; S1-C2-O9-C10 -6°; C2-O9-C10-C11 -87° | 0.14
4: S1-C2-C3-C4 -103°; C2-C3-C4-C5 -90°; S1-C2-O9-C10 5°; C2-O9-C10-C11 -100° | 0.19

### S=C(Cc1ccncc1)C1CC1

1: S1-C2-C3-C4 -116°; C2-C3-C4-C5 62°; S1-C2-C10-C11 35° | 0.00
2: S1-C2-C3-C4 -111°; C2-C3-C4-C5 -113°; S1-C2-C10-C11 33° | 0.00
3: S1-C2-C3-C4 115°; C2-C3-C4-C5 -62°; S1-C2-C10-C11 30° | 0.02
4: S1-C2-C3-C4 95°; C2-C3-C4-C5 133°; S1-C2-C10-C11 -156° | 2.19

### S=C(Cc1ccncc1)C1CCC1

1: S1-C2-C3-C4 -106°; C2-C3-C4-C5 72°; S1-C2-C10-C11 -6° | 0.00
2: S1-C2-C3-C4 120°; C2-C3-C4-C5 -71°; S1-C2-C10-C11 -84° | 0.04
3: S1-C2-C3-C4 -120°; C2-C3-C4-C5 72°; S1-C2-C10-C11 80° | 0.07
4: S1-C2-C3-C4 -99°; C2-C3-C4-C5 -116°; S1-C2-C10-C11 2° | 0.45

### S=C(Cc1ccncc1)c1ccco1

1: S1-C2-C3-C4 -99°; C2-C3-C4-C5 -110°; S1-C2-C10-C11 3° | 0.00
2: S1-C2-C3-C4 -107°; C2-C3-C4-C5 -131°; S1-C2-C10-C11 178° | 1.24